## Computed dissociation curves (isolated molecules, molecules kept rigid in the shapes that they have in contact, zero with the same shapes far apart, machine-learned potential, ±0.1 kcal/mol)

### COCC(=O)F and ethylene oxide, C1CO1, C···O

distance (Å): interaction energy (kcal/mol)
2.38: -3.2
2.58: -6.0
2.78: -6.7
2.98: -6.3
3.18: -5.6
3.48: -4.4
3.78: -3.4
4.28: -2.2
4.78: -1.5
5.78: -0.7
6.78: -0.4
8.78: -0.2

### O/N=C(/Br)CS and fluorobenzene, Fc1ccccc1, S···C

3.40: -2.2
3.60: -5.7
3.80: -6.5
4.00: -6.1
4.20: -5.3
4.50: -4.0
4.80: -3.0
5.30: -1.8
5.80: -1.1
6.80: -0.5
7.80: -0.2
9.80: -0.1